Geometry, calculated (gas phase, Å, at the energy minimum)

19
C7H9BOS
H -0.4294 -1.0722 -1.0760
C 2.6713 2.5114 -0.5683
B -0.2275 -0.1936 -0.2916
C 2.7640 1.7105 -1.6822
C 0.9340 0.7404 -0.5860
H -3.5061 -1.7785 1.1057
H 3.2985 3.3482 -0.3093
C -1.1782 -0.0358 0.9528
H -2.3661 -2.2652 -0.1398
H 3.5103 1.8426 -2.4498
H -2.1116 0.3739 0.5450
H 1.6663 -0.0349 -2.4651
H -2.5062 -3.2246 1.3597
C 1.7763 0.7063 -1.6872
C -2.5252 -2.2253 0.9370
C -1.4783 -1.3663 1.5993
H -0.7946 0.6496 1.7072
O -0.8950 -1.7260 2.5982
S 1.3975 2.0395 0.4502
SMILES: CC(=O)CBc1cccs1